# Geometry and vibrations of CC#C[C@H]1COC(=O)[C@H]1Cc1ccccc1, C14H14O2 (calculated, isolated molecules, Å, at the energy minimum)

Harmonic vibrations (cm^-1): 4, 21, 42, 55, 70, 84, 130, 184, 210, 235, 243, 306, 340, 387, 411, 439, 491, 499, 552, 605, 613, 629, 680, 713, 729, 763, 789, 818, 857, 862, 929, 935, 959, 990, 999, 1006, 1019, 1050, 1055, 1057, 1058, 1082, 1095, 1122, 1160, 1173, 1187, 1200, 1222, 1223, 1234, 1255, 1289, 1322, 1337, 1364, 1376, 1386, 1403, 1421, 1488, 1492, 1492, 1493, 1523, 1534, 1632, 1654, 1850, 2317, 3020, 3050, 3057, 3061, 3089, 3111, 3124, 3128, 3154, 3166, 3176, 3187, 3195, 3207
Zero-point energy: 154.2 kcal/mol
Entropy at 298.15 K (vibrations below 60 cm^-1 counted as 60): 517.0 J/(mol K)
Rotational constants (GHz): 0.743, 0.366, 0.285

30
C14H14O2
H -2.916 -0.064 2.501
C -1.434 -0.033 0.872
C -0.487 -0.685 1.776
C 0.787 0.424 -1.398
C 0.288 -1.188 2.552
C 1.346 -1.703 -2.412
H 1.208 0.940 0.641
C -0.874 1.267 0.271
H 0.216 1.967 -2.775
C 1.224 -1.798 3.492
O -2.201 1.816 2.127
C 0.672 0.139 -3.802
H 1.402 -1.310 -0.300
H -1.515 1.539 -0.575
C 1.082 -1.184 -3.675
H 0.850 2.317 -0.391
C 0.578 1.282 -0.180
H -1.756 -0.730 0.100
H 0.472 0.553 -4.780
H 1.323 -1.182 4.384
H 1.671 -2.729 -2.306
H 1.200 -1.803 -4.553
C -2.631 0.535 1.643
C 1.199 -0.904 -1.282
C -1.179 2.277 1.363
O -0.650 3.331 1.560
H 0.877 -2.784 3.794
C 0.527 0.934 -2.671
H -3.488 0.679 0.984
H 2.209 -1.905 3.041